## Computed enthalpies of homolysis of C=CC=C(C(=O)S(C)(=O)=O)c1ccco1 (isolated molecules, 298.15 K, some bonds left out, machine-learned potential, ±3 kJ/mol)

| bond | radicals formed | enthalpy of homolysis (kJ/mol) |
| --- | --- | --- |
| C-C | vinyl radical, [CH]=C + [CH]=C(C(=O)S(C)(=O)=O)c1ccco1 | 491.5 |
| C-S | C=CC=C([C]=O)c1ccco1 + C[S](=O)=O | 234.2 |
| C-S | C=CC=C(C(=O)[S](=O)=O)c1ccco1 + methyl radical, [CH3] | 291.3 |
| C-C | C=CC=[C]C(=O)S(C)(=O)=O + [c]1ccco1 | 516.3 |
| C-H | [CH]=CC=C(C(=O)S(C)(=O)=O)c1ccco1 + hydrogen atom, [H] | 471.9 |
| C-H | C=[C]C=C(C(=O)S(C)(=O)=O)c1ccco1 + hydrogen atom, [H] | 391.5 |
| C-H | C=C[C]=C(C(=O)S(C)(=O)=O)c1ccco1 + hydrogen atom, [H] | 446.5 |
| C-H | [CH2]S(=O)(=O)C(=O)C(=CC=C)c1ccco1 + hydrogen atom, [H] | 441.2 |
| C-H | C=CC=C(C(=O)S(C)(=O)=O)c1[c]cco1 + hydrogen atom, [H] | 499.8 |
| C-H | C=CC=C(C(=O)S(C)(=O)=O)c1c[c]co1 + hydrogen atom, [H] | 502.9 |
| C-H | C=CC=C(C(=O)S(C)(=O)=O)c1cc[c]o1 + hydrogen atom, [H] | 501.7 |